**Bonds broken and formed (calculated, isolated molecules, 298.15 K, bond dissociation enthalpies in kJ/mol, machine-learned potential, ±2 kJ/mol)**

CC1C=COC=C1 + water, O → OC1C=COC=C1 + methane, C
Broken: C-C in CC1C=COC=C1 268.8, O-H in water, O 496.4
Formed: C-O in OC1C=COC=C1 303.3, C-H in methane, C 438.0
ΔH = 765.2 - 741.3 = 23.9 kJ/mol

CCC1C=COC=C1 + methane, C → ethane, CC + CC1C=COC=C1
Broken: C-C in CCC1C=COC=C1 378.1, C-H in methane, C 438.0
Formed: C-C in ethane, CC 376.5, C-H in CC1C=COC=C1 427.8
ΔH = 816.1 - 804.3 = 11.8 kJ/mol

CN(C)C1C=COC=C1 + chloromethane, CCl → methane, C + CN(CCl)C1C=COC=C1
Broken: H-C in CN(C)C1C=COC=C1 382.1, C-Cl in chloromethane, CCl 349.7
Formed: H-C in methane, C 438.0, C-Cl in CN(CCl)C1C=COC=C1 338.7
ΔH = 731.8 - 776.7 = -44.9 kJ/mol

COC1C=COC=C1 + hydrogen sulfide, S → SC1C=COC=C1 + methanol, CO
Broken: C-O in COC1C=COC=C1 261.8, S-H in hydrogen sulfide, S 380.5
Formed: C-S in SC1C=COC=C1 212.4, O-H in methanol, CO 438.1
ΔH = 642.3 - 650.5 = -8.2 kJ/mol

ClCC1C=COC=C1 + methane, C → chloroethane, CCCl + C1=COC=CC1
Broken: C-C in ClCC1C=COC=C1 265.3, C-H in methane, C 438.0
Formed: C-C in chloroethane, CCCl 373.0, C-H in C1=COC=CC1 310.5
ΔH = 703.3 - 683.5 = 19.8 kJ/mol

NCC1C=COC=C1 + hydrogen peroxide, OO → hydroxylamine, NO + OCC1C=COC=C1
Broken: N-C in NCC1C=COC=C1 367.4, O-O in hydrogen peroxide, OO 209.5
Formed: N-O in hydroxylamine, NO 265.9, C-O in OCC1C=COC=C1 400.3
ΔH = 576.9 - 666.2 = -89.3 kJ/mol